## Reaction energies, computed (gas phase, 298.15 K, machine-learned potential, ±0.4 kcal/mol)

reaction: type; ΔH (kcal/mol)
- CC(O)=CBr + Br (hydrogen bromide) -> CC(O)C(Br)Br: addition of hydrogen bromide to the C=C bond; -8.0
- CC(O)=CBr + [H][H] (hydrogen) -> CC(O)CBr: hydrogenation of the C=C bond; -24.6
- CC(O)=CBr + Cl (hydrogen chloride) -> CC(O)C(Cl)Br: addition of hydrogen chloride to the C=C bond; -6.4
- CC(O)=CBr + O (water) -> CC(O)C(O)Br: addition of water to the C=C bond; -9.2
- CC(O)=CBr + Cl (hydrogen chloride) -> CC(O)(Cl)CBr: addition of hydrogen chloride to the C=C bond; -13.7
- CC(O)=CBr + BrBr (bromine) -> CC(O)(Br)C(Br)Br: addition of bromine to the C=C bond; -20.8
- CC(O)=CBr + Br (hydrogen bromide) -> CC(O)(Br)CBr: addition of hydrogen bromide to the C=C bond; -14.8
- CC(O)=CBr + C (methane) -> CC (ethane) + OC=CBr: exchange of groups with methane; 8.6